Computed enthalpies of homolysis (gas phase, 298.15 K, ±0.02 eV):

CC#CS(C)(=O)=O

bond	radicals formed	enthalpy of homolysis (eV)
C-C	[CH3] + [C]#CS(C)(=O)=O	5.577
C-S	[C]#CC + C[S](=O)=O	4.199
C-S	CC#C[S](=O)=O + [CH3]	3.213
C-H	[CH2]C#CS(C)(=O)=O + [H]	3.982
C-H	[CH2]S(=O)(=O)C#CC + [H]	4.531

CCOc1cnc(C)s1

bond	radicals formed	enthalpy of homolysis (eV)
C-C	[CH3] + [CH2]Oc1cnc(C)s1	3.904
C-O	[CH2]C + Cc1ncc([O])s1	2.271
C-O	CC[O] + Cc1nc[c]s1	4.449
C-C	CCOc1cn[c]s1 + [CH3]	4.477
C-H	[CH2]COc1cnc(C)s1 + [H]	4.463
C-H	C[CH]Oc1cnc(C)s1 + [H]	4.206
C-H	CCOc1[c]nc(C)s1 + [H]	4.970
C-H	[CH2]c1ncc(OCC)s1 + [H]	3.808

C=CCCN(C)C=CC#CC

bond	radicals formed	enthalpy of homolysis (eV)
C-C	[CH]=C + [CH2]CN(C)C=CC#CC	4.368
C-C	[CH2]C=C + [CH2]N(C)C=CC#CC	2.831
C-N	[CH2]CC=C + CC#CC=C[N]C	2.822
C-N	C=CCC[N]C=CC#CC + [CH3]	2.757
C-N	C=CCC[N]C + [CH]=CC#CC	4.272
C-C	[CH]=CN(C)CCC=C + [C]#CC	6.084
C-C	[C]#CC=CN(C)CCC=C + [CH3]	4.693
C-H	[CH]=CCCN(C)C=CC#CC + [H]	4.820
C-H	C=[C]CCN(C)C=CC#CC + [H]	4.678
C-H	C=C[CH]CN(C)C=CC#CC + [H]	3.728
C-H	C=CC[CH]N(C)C=CC#CC + [H]	3.965
C-H	[CH2]N(C=CC#CC)CCC=C + [H]	3.934
C-H	C=CCCN(C)[C]=CC#CC + [H]	4.594
C-H	C=CCCN(C)C=[C]C#CC + [H]	4.433
C-H	[CH2]C#CC=CN(C)CCC=C + [H]	3.726

COCC=Cc1ccccc1

bond	radicals formed	enthalpy of homolysis (eV)
C-O	[CH3] + [O]CC=Cc1ccccc1	3.639
C-O	C[O] + [CH2]C=Cc1ccccc1	2.861
C-C	[CH2]OC + [CH]=Cc1ccccc1	4.218
C-C	[CH]=CCOC + [c]1ccccc1	5.060
C-H	[CH2]OCC=Cc1ccccc1 + [H]	4.171
C-H	CO[CH]C=Cc1ccccc1 + [H]	3.311
C-H	COC[C]=Cc1ccccc1 + [H]	4.737
C-H	COCC=[C]c1ccccc1 + [H]	4.504
C-H	COCC=Cc1[c]cccc1 + [H]	4.853
C-H	COCC=Cc1c[c]ccc1 + [H]	4.882
C-H	COCC=Cc1cc[c]cc1 + [H]	4.901